# Computed reaction enthalpies from bond strengths (isolated molecules, 298.15 K, bond dissociation enthalpies in kcal/mol, machine-learned potential, ±0.6 kcal/mol)

CC(C)(C)c1cnc(Cl)nc1 + O -> CC(C)(C)O + Clc1ncccn1; broken C-C in CC(C)(C)c1cnc(Cl)nc1 102.0, O-H in O 118.6; formed C-O in CC(C)(C)O 96.1, C-H in Clc1ncccn1 115.5; ΔH 220.6 - 211.6 = 9.0 kcal/mol

O=[N+]([O-])c1ccc(CC=NO)cc1 + Br -> ON=CCBr + O=[N+]([O-])c1ccccc1; broken C-C in O=[N+]([O-])c1ccc(CC=NO)cc1 88.9, Br-H in Br 87.2; formed C-Br in ON=CCBr 55.0, C-H in O=[N+]([O-])c1ccccc1 113.4; ΔH 176.1 - 168.4 = 7.7 kcal/mol

O=C(O)Cc1cc(=O)cco1 + CCl -> C + O=C(O)Cc1cc(=O)cc(Cl)o1; broken H-C in O=C(O)Cc1cc(=O)cco1 113.0, C-Cl in CCl 83.6; formed H-C in C 104.7, C-Cl in O=C(O)Cc1cc(=O)cc(Cl)o1 95.2; ΔH 196.6 - 199.9 = -3.3 kcal/mol

O=CC1CC(O)OC1=O + N -> NC=O + O=C1CCC(O)O1; broken C-C in O=CC1CC(O)OC1=O 77.7, N-H in N 107.2; formed C-N in NC=O 99.4, C-H in O=C1CCC(O)O1 95.6; ΔH 184.9 - 195.0 = -10.1 kcal/mol